**Bond dissociation enthalpies (computed, gas phase, 298.15 K, some bonds left out, from a machine-learned potential, ±2 kJ/mol)**

C=C(C(N)=O)C1CC1

bond  radicals formed                           bond dissociation enthalpy (kJ/mol)
C-C   C=[C]C1CC1 + N[C]=O                       399.6
C-N   C=C([C]=O)C1CC1 + amino radical, [NH2]    408.8
C-C   C=[C]C(N)=O + [CH]1CC1                    459.7
C-H   [CH]=C(C(N)=O)C1CC1 + hydrogen atom, [H]  466.7
N-H   C=C(C([NH])=O)C1CC1 + hydrogen atom, [H]  466.8
C-H   C=C([C]1CC1)C(N)=O + hydrogen atom, [H]   399.0
C-H   C=C(C(N)=O)C1[CH]C1 + hydrogen atom, [H]  456.4

NC(=O)C1CCCSC1

bond  radicals formed                         bond dissociation enthalpy (kJ/mol)
C-N   amino radical, [NH2] + O=[C]C1CCCSC1    411.2
C-C   N[C]=O + [CH]1CCCSC1                    356.3
N-H   [NH]C(=O)C1CCCSC1 + hydrogen atom, [H]  466.0
C-H   NC(=O)[C]1CCCSC1 + hydrogen atom, [H]   383.0
C-H   NC(=O)C1[CH]CCSC1 + hydrogen atom, [H]  417.0
C-H   NC(=O)C1C[CH]CSC1 + hydrogen atom, [H]  410.5
C-H   NC(=O)C1CC[CH]SC1 + hydrogen atom, [H]  391.9
C-H   NC(=O)C1[CH]SCCC1 + hydrogen atom, [H]  386.3

COC(O)(O)Cc1ccc(C#N)cc1

bond  radicals formed                                   bond dissociation enthalpy (kJ/mol)
C-O   methyl radical, [CH3] + N#Cc1ccc(CC([O])(O)O)cc1  371.1
C-O   methoxy radical, C[O] + N#Cc1ccc(C[C](O)O)cc1     391.6
C-O   CO[C](O)Cc1ccc(C#N)cc1 + hydroxyl radical, [OH]   434.2
C-C   CO[C](O)O + [CH2]c1ccc(C#N)cc1                    326.5
C-C   [CH2]C(O)(O)OC + N#Cc1cc[c]cc1                    445.6
C-C   COC(O)(O)Cc1cc[c]cc1 + [C]#N                      560.7
C-H   [CH2]OC(O)(O)Cc1ccc(C#N)cc1 + hydrogen atom, [H]  406.3
O-H   COC([O])(O)Cc1ccc(C#N)cc1 + hydrogen atom, [H]    467.9
C-H   COC(O)(O)[CH]c1ccc(C#N)cc1 + hydrogen atom, [H]   383.8
C-H   COC(O)(O)Cc1[c]cc(C#N)cc1 + hydrogen atom, [H]    474.3
C-H   COC(O)(O)Cc1c[c]c(C#N)cc1 + hydrogen atom, [H]    478.6

CS(=O)(=O)Cc1ccc(C#N)cc1

bond  radicals formed                                    bond dissociation enthalpy (kJ/mol)
C-S   methyl radical, [CH3] + N#Cc1ccc(C[S](=O)=O)cc1    303.3
C-S   C[S](=O)=O + [CH2]c1ccc(C#N)cc1                    246.7
C-C   [CH2]S(C)(=O)=O + N#Cc1cc[c]cc1                    444.7
C-C   CS(=O)(=O)Cc1cc[c]cc1 + [C]#N                      557.0
C-H   [CH2]S(=O)(=O)Cc1ccc(C#N)cc1 + hydrogen atom, [H]  439.3
C-H   CS(=O)(=O)[CH]c1ccc(C#N)cc1 + hydrogen atom, [H]   384.3
C-H   CS(=O)(=O)Cc1[c]cc(C#N)cc1 + hydrogen atom, [H]    480.3
C-H   CS(=O)(=O)Cc1c[c]c(C#N)cc1 + hydrogen atom, [H]    480.4

NCN=CCCc1ccccc1

bond  radicals formed                             bond dissociation enthalpy (kJ/mol)
C-N   amino radical, [NH2] + [CH2]N=CCCc1ccccc1   323.5
C-N   [CH2]N + [N]=CCCc1ccccc1                    296.6
C-C   [CH]=NCN + [CH2]Cc1ccccc1                   379.3
C-C   [CH2]C=NCN + benzyl radical, [CH2]c1ccccc1  279.5
C-C   [CH2]CC=NCN + phenyl radical, [c]1ccccc1    431.0
N-H   [NH]CN=CCCc1ccccc1 + hydrogen atom, [H]     425.0
C-H   N[CH]N=CCCc1ccccc1 + hydrogen atom, [H]     329.5
C-H   NCN=[C]CCc1ccccc1 + hydrogen atom, [H]      403.4
C-H   NCN=C[CH]Cc1ccccc1 + hydrogen atom, [H]     366.5
C-H   NCN=CC[CH]c1ccccc1 + hydrogen atom, [H]     367.0
C-H   NCN=CCCc1[c]cccc1 + hydrogen atom, [H]      471.0
C-H   NCN=CCCc1c[c]ccc1 + hydrogen atom, [H]      471.0
C-H   NCN=CCCc1cc[c]cc1 + hydrogen atom, [H]      472.7

CC(C)C1CCN(Cl)CC1

bond  radicals formed                             bond dissociation enthalpy (kJ/mol)
C-C   methyl radical, [CH3] + C[CH]C1CCN(Cl)CC1   365.7
C-C   isopropyl radical, C[CH]C + ClN1CC[CH]CC1   361.3
Cl-N  CC(C)C1CC[N]CC1 + chlorine atom, [Cl]       249.4
C-H   [CH2]C(C)C1CCN(Cl)CC1 + hydrogen atom, [H]  425.1
C-H   C[C](C)C1CCN(Cl)CC1 + hydrogen atom, [H]    405.0
C-H   CC(C)[C]1CCN(Cl)CC1 + hydrogen atom, [H]    408.1
C-H   CC(C)C1[CH]CN(Cl)CC1 + hydrogen atom, [H]   417.9